Geometry, computed (gas phase, Å, at the energy minimum)

O=C(O)C/N=C/Br, C3H4BrNO2

Rotational constants (GHz): 7.619, 0.556, 0.527

11
O=C(O)C/N=C/Br C3H4BrNO2
H -0.3140 -1.2422 1.3417
O 0.2966 -1.9178 1.0065
H 1.5432 0.6662 0.1799
C 0.7102 0.1059 -0.2474
C -1.2714 1.3096 -0.1869
N -0.5138 0.5174 0.4223
H -1.0977 1.7269 -1.1762
H 0.7029 0.2693 -1.3258
C 1.0017 -1.3653 0.0139
Br -2.8831 1.8985 0.5831
O 1.8254 -1.9685 -0.6109

O=C(O)C/N=C\Br, C3H4BrNO2

Rotational constants (GHz): 5.837, 0.653, 0.589

11
O=C(O)C/N=C\Br C3H4BrNO2
C -0.5703 0.2270 0.0741
H 1.5645 1.1187 0.2748
C 0.5565 -1.7617 -0.5197
H -1.2047 0.2774 -0.8118
C -0.2166 1.6486 0.4825
N 0.6191 -0.5576 -0.1863
H -1.1670 -0.2166 0.8722
O -1.0605 2.4569 0.7431
Br -1.0507 -2.7653 -0.7404
O 1.0908 1.9264 0.5291
H 1.4387 -2.3538 -0.7176

O=C(O)C/N=C/F, C3H4FNO2

Rotational constants (GHz): 7.851, 1.395, 1.221

11
O=C(O)C/N=C/F C3H4FNO2
N 0.2151 1.2856 -0.5810
O 0.9413 -0.9502 1.0113
C -0.7704 0.3329 -0.1175
H 1.3246 -0.1934 -1.5920
C -0.2107 -0.6306 0.9081
H -0.7793 -1.7717 2.2705
O -1.1929 -1.1313 1.6779
H -1.1736 -0.2819 -0.9280
C 1.1503 0.8288 -1.2689
F 2.1020 1.6463 -1.7058
H -1.6064 0.8654 0.3254

O=C(O)C/N=C\F, C3H4FNO2

Rotational constants (GHz): 7.563, 1.360, 1.161

11
O=C(O)C/N=C\F C3H4FNO2
O -2.4764 1.1885 0.2372
O -1.9792 -0.7809 -0.6742
N 0.5919 -0.5917 -0.2104
H 2.4749 -1.4163 -0.3315
H -0.0796 0.7082 1.3147
H -1.1529 -1.2731 -0.8040
F 2.4985 0.3847 0.5665
H 0.1407 1.4712 -0.2499
C -0.1828 0.5539 0.2411
C -1.6610 0.3632 -0.0600
C 1.8259 -0.6076 -0.0295

O=C(O)C/N=C/c1ccc(Cl)cc1, C9H8ClNO2

Rotational constants (GHz): 2.746, 0.224, 0.211

21
O=C(O)C/N=C/c1ccc(Cl)cc1 C9H8ClNO2
H 1.2744 -0.8829 -2.9469
H 1.1417 -1.4211 -0.7879
C 0.3528 -0.2978 -2.9182
C 0.3990 -0.6360 -0.6129
C 0.0271 -0.4030 0.7851
N -0.0972 0.0255 -1.5801
C 0.5586 0.9631 -3.7458
C -0.9631 0.5186 1.1368
C -1.2862 0.7257 2.4668
H -0.4281 -0.8681 -3.4259
H -1.4755 1.0649 0.3586
H -0.3497 1.8175 -2.3590
H 0.8739 -1.4675 3.9048
H -2.0491 1.4350 2.7506
C 0.6818 -1.1187 1.7860
Cl -1.0157 0.2665 5.1105
C 0.3678 -0.9191 3.1247
O 0.0281 2.0727 -3.2173
C -0.6140 0.0050 3.4512
H 1.4467 -1.8361 1.5187
O 1.1268 0.9560 -4.7999

O=C(O)C/N=C\c1ccc(Cl)cc1, C9H8ClNO2

Rotational constants (GHz): 2.002, 0.256, 0.234

21
O=C(O)C/N=C\c1ccc(Cl)cc1 C9H8ClNO2
C -1.4057 -0.7821 1.4908
C 1.2762 1.5303 -0.9591
H 3.0713 1.7627 -2.1240
H -0.8523 2.3089 0.3377
C 0.1791 -0.6039 -1.1257
N -1.4774 0.6438 1.2473
C 1.1480 -1.0311 -2.0227
O -1.8450 -2.2042 3.3570
H -0.4007 -1.1966 1.3977
C 2.1882 -0.1757 -2.3624
H -2.0572 -1.3224 0.8012
O -2.4607 -0.0694 3.5378
H 1.1000 -2.0177 -2.4581
C -1.9168 -1.1020 2.8908
C 0.2359 0.6789 -0.5727
H 1.3168 2.5339 -0.5568
H -0.6342 -1.2703 -0.8877
C -0.7530 1.2258 0.3751
H -2.3746 0.6951 2.9384
Cl 3.4007 -0.7126 -3.4666
C 2.2614 1.1088 -1.8381